Calculated positions (Å), molecules relaxed and distorted. Atoms in the order of the SMILES, hydrogens last

C=CO[C@@H](/C=C\CCl)C(F)(F)F

607.2 kJ/mol higher:
| atom | x (Å) | y (Å) | z (Å) |
| --- | --- | --- | --- |
| C1 | -1.156 | -0.020 | -2.164 |
| C2 | 0.048 | 0.262 | -2.532 |
| O3 | 1.125 | 0.476 | -1.375 |
| C4 | 0.667 | 0.508 | -0.131 |
| C5 | 0.554 | -0.878 | 0.368 |
| C6 | -0.478 | -1.343 | 1.096 |
| C7 | -1.402 | -0.326 | 1.954 |
| Cl8 | -2.955 | -0.704 | 1.278 |
| C9 | 1.769 | 0.972 | 0.612 |
| F10 | 2.038 | 2.299 | 0.139 |
| F11 | 3.049 | 0.413 | 0.467 |
| F12 | 1.399 | 1.240 | 1.713 |
| H13 | -1.522 | -0.177 | -1.440 |
| H14 | -1.738 | 0.069 | -3.193 |
| H15 | 0.489 | 0.275 | -3.389 |
| H16 | -0.229 | 1.040 | -0.026 |
| H17 | 1.207 | -1.578 | -0.064 |
| H18 | -0.442 | -2.375 | 1.514 |
| H19 | -1.393 | -0.622 | 2.878 |
| H20 | -1.213 | 0.629 | 1.803 |

Relaxed:
| atom | x (Å) | y (Å) | z (Å) |
| --- | --- | --- | --- |
| C1 | -1.114 | 0.023 | -2.250 |
| C2 | 0.179 | 0.281 | -2.437 |
| O3 | 1.141 | 0.471 | -1.490 |
| C4 | 0.713 | 0.447 | -0.149 |
| C5 | 0.494 | -0.958 | 0.334 |
| C6 | -0.423 | -1.346 | 1.221 |
| C7 | -1.396 | -0.453 | 1.907 |
| Cl8 | -3.057 | -0.802 | 1.318 |
| C9 | 1.821 | 1.134 | 0.638 |
| F10 | 2.045 | 2.366 | 0.189 |
| F11 | 2.969 | 0.461 | 0.582 |
| F12 | 1.464 | 1.231 | 1.925 |
| H13 | -1.578 | -0.105 | -1.286 |
| H14 | -1.735 | -0.080 | -3.126 |
| H15 | 0.615 | 0.377 | -3.419 |
| H16 | -0.177 | 1.069 | -0.028 |
| H17 | 1.161 | -1.689 | -0.105 |
| H18 | -0.494 | -2.397 | 1.469 |
| H19 | -1.412 | -0.630 | 2.977 |
| H20 | -1.215 | 0.601 | 1.729 |

O=CN(COc1ccccc1)CB(O)O

Relaxed:
| atom | x (Å) | y (Å) | z (Å) |
| --- | --- | --- | --- |
| O1 | -2.739 | -1.124 | -0.050 |
| C2 | -1.995 | -0.330 | -0.609 |
| N3 | -0.738 | -0.602 | -1.005 |
| C4 | 0.057 | 0.391 | -1.675 |
| O5 | 1.218 | 0.733 | -0.954 |
| C6 | 1.078 | 1.353 | 0.263 |
| C7 | 2.170 | 1.234 | 1.120 |
| C8 | 2.145 | 1.853 | 2.359 |
| C9 | 1.031 | 2.587 | 2.759 |
| C10 | -0.050 | 2.703 | 1.899 |
| C11 | -0.035 | 2.092 | 0.646 |
| C12 | -0.106 | -1.886 | -0.663 |
| B13 | -0.744 | -3.155 | -1.386 |
| O14 | -2.067 | -3.429 | -1.358 |
| O15 | 0.113 | -3.995 | -2.031 |
| H16 | -2.317 | 0.691 | -0.850 |
| H17 | -0.573 | 1.257 | -1.880 |
| H18 | 0.440 | -0.005 | -2.612 |
| H19 | 3.023 | 0.657 | 0.793 |
| H20 | 2.997 | 1.758 | 3.018 |
| H21 | 1.009 | 3.062 | 3.729 |
| H22 | -0.920 | 3.271 | 2.195 |
| H23 | -0.884 | 2.213 | -0.009 |
| H24 | -0.175 | -2.014 | 0.421 |
| H25 | 0.950 | -1.793 | -0.904 |
| H26 | -2.540 | -2.767 | -0.827 |
| H27 | -0.350 | -4.756 | -2.390 |

38.9 kJ/mol higher:
| atom | x (Å) | y (Å) | z (Å) |
| --- | --- | --- | --- |
| O1 | -2.728 | -1.132 | -0.052 |
| C2 | -1.996 | -0.322 | -0.613 |
| N3 | -0.731 | -0.597 | -1.007 |
| C4 | 0.075 | 0.341 | -1.686 |
| O5 | 1.205 | 0.735 | -0.930 |
| C6 | 1.108 | 1.341 | 0.242 |
| C7 | 2.202 | 1.227 | 1.113 |
| C8 | 2.161 | 1.878 | 2.347 |
| C9 | 1.045 | 2.617 | 2.756 |
| C10 | -0.042 | 2.693 | 1.906 |
| C11 | -0.033 | 2.073 | 0.632 |
| C12 | -0.107 | -1.876 | -0.670 |
| B13 | -0.749 | -3.163 | -1.420 |
| O14 | -2.077 | -3.440 | -1.375 |
| O15 | 0.106 | -4.007 | -2.026 |
| H16 | -2.314 | 0.645 | -0.848 |
| H17 | -0.557 | 1.252 | -1.878 |
| H18 | 0.468 | -0.005 | -2.623 |
| H19 | 3.009 | 0.681 | 0.793 |
| H20 | 3.010 | 1.752 | 3.024 |
| H21 | 1.013 | 3.069 | 3.701 |
| H22 | -0.899 | 3.230 | 2.174 |
| H23 | -0.849 | 2.195 | 0.001 |
| H24 | -0.140 | -2.015 | 0.431 |
| H25 | 0.921 | -1.778 | -0.911 |
| H26 | -2.551 | -2.807 | -0.845 |
| H27 | -0.400 | -4.748 | -2.415 |

CC(=O)OC/C=C\CP(C)(C)=O

Relaxed:
| atom | x (Å) | y (Å) | z (Å) |
| --- | --- | --- | --- |
| C1 | 1.452 | -3.504 | 2.554 |
| C2 | 0.878 | -2.482 | 1.616 |
| O3 | 1.476 | -1.989 | 0.691 |
| O4 | -0.382 | -2.172 | 1.949 |
| C5 | -1.001 | -1.140 | 1.141 |
| C6 | -0.627 | 0.210 | 1.658 |
| C7 | 0.072 | 1.130 | 0.986 |
| C8 | 0.609 | 0.964 | -0.403 |
| P9 | -0.671 | 1.202 | -1.667 |
| C10 | -1.208 | 2.911 | -1.483 |
| C11 | 0.233 | 1.153 | -3.224 |
| O12 | -1.772 | 0.221 | -1.584 |
| H13 | 1.863 | -2.985 | 3.419 |
| H14 | 2.251 | -4.040 | 2.054 |
| H15 | 0.682 | -4.186 | 2.901 |
| H16 | -0.739 | -1.278 | 0.098 |
| H17 | -2.067 | -1.313 | 1.255 |
| H18 | -0.955 | 0.439 | 2.665 |
| H19 | 0.256 | 2.081 | 1.471 |
| H20 | 1.421 | 1.669 | -0.588 |
| H21 | 1.001 | -0.046 | -0.540 |
| H22 | -0.370 | 3.604 | -1.544 |
| H23 | -1.701 | 3.018 | -0.519 |
| H24 | -1.927 | 3.140 | -2.268 |
| H25 | -0.464 | 1.325 | -4.042 |
| H26 | 1.021 | 1.905 | -3.253 |
| H27 | 0.672 | 0.164 | -3.342 |

699.0 kJ/mol higher:
| atom | x (Å) | y (Å) | z (Å) |
| --- | --- | --- | --- |
| C1 | 1.475 | -3.571 | 2.436 |
| C2 | 0.971 | -2.518 | 1.633 |
| O3 | 1.523 | -2.011 | 0.649 |
| O4 | -0.434 | -2.210 | 1.814 |
| C5 | -0.938 | -1.138 | 1.253 |
| C6 | -0.616 | 0.282 | 1.645 |
| C7 | 0.055 | 1.070 | 1.014 |
| C8 | 0.613 | 0.976 | -0.494 |
| P9 | -0.654 | 1.306 | -1.592 |
| C10 | -1.257 | 2.860 | -1.470 |
| C11 | 0.160 | 1.190 | -3.314 |
| O12 | -1.712 | 0.249 | -1.686 |
| H13 | 1.854 | -3.004 | 3.323 |
| H14 | 2.171 | -3.824 | 2.139 |
| H15 | 0.593 | -4.211 | 3.009 |
| H16 | -0.864 | -1.250 | 0.042 |
| H17 | -1.970 | -1.425 | 1.176 |
| H18 | -0.967 | 0.498 | 2.780 |
| H19 | 0.259 | 1.965 | 1.384 |
| H20 | 1.391 | 1.630 | -0.599 |
| H21 | 1.025 | 0.036 | -0.521 |
| H22 | -0.499 | 3.541 | -1.464 |
| H23 | -1.730 | 2.964 | -0.540 |
| H24 | -1.896 | 3.113 | -2.245 |
| H25 | -0.523 | 1.294 | -3.996 |
| H26 | 0.963 | 1.809 | -3.335 |
| H27 | 0.518 | 0.217 | -3.356 |

O=CC[C@@H](C[N+](=O)[O-])OC(F)(F)F

637.8 kJ/mol higher:
| atom | x (Å) | y (Å) | z (Å) |
| --- | --- | --- | --- |
| O1 | 0.699 | -2.276 | 1.612 |
| C2 | 1.264 | -1.411 | 1.669 |
| C3 | 1.044 | -0.114 | 0.689 |
| C4 | 0.089 | -0.206 | -0.177 |
| C5 | -1.248 | -0.251 | 0.474 |
| N6 | -1.547 | 0.823 | 1.195 |
| O7 | -0.978 | 0.844 | 2.230 |
| O8 | -2.411 | 1.493 | 0.838 |
| O9 | 0.291 | 0.940 | -0.987 |
| C10 | 0.035 | 0.787 | -2.406 |
| F11 | 0.037 | 1.792 | -3.068 |
| F12 | -1.053 | -0.057 | -2.813 |
| F13 | 0.984 | -0.092 | -2.987 |
| H14 | 2.054 | -1.243 | 2.511 |
| H15 | 2.330 | -0.018 | 0.286 |
| H16 | 1.046 | 0.717 | 1.203 |
| H17 | 0.183 | -1.048 | -0.729 |
| H18 | -1.955 | -0.231 | -0.517 |
| H19 | -1.381 | -1.172 | 1.018 |

Relaxed:
| atom | x (Å) | y (Å) | z (Å) |
| --- | --- | --- | --- |
| O1 | 0.673 | -2.300 | 1.537 |
| C2 | 1.343 | -1.302 | 1.658 |
| C3 | 1.255 | -0.120 | 0.735 |
| C4 | 0.106 | -0.209 | -0.249 |
| C5 | -1.287 | -0.279 | 0.355 |
| N6 | -1.552 | 0.888 | 1.244 |
| O7 | -0.974 | 0.897 | 2.326 |
| O8 | -2.306 | 1.754 | 0.841 |
| O9 | 0.200 | 0.962 | -1.084 |
| C10 | 0.090 | 0.741 | -2.402 |
| F11 | 0.148 | 1.898 | -3.025 |
| F12 | -1.058 | 0.135 | -2.725 |
| F13 | 1.073 | -0.041 | -2.864 |
| H14 | 2.090 | -1.220 | 2.463 |
| H15 | 2.191 | -0.068 | 0.173 |
| H16 | 1.198 | 0.793 | 1.327 |
| H17 | 0.220 | -1.108 | -0.855 |
| H18 | -2.040 | -0.250 | -0.423 |
| H19 | -1.371 | -1.170 | 0.970 |

FCCC#Cc1ccc(C(F)(F)F)cc1

24.6 kJ/mol higher:
| atom | x (Å) | y (Å) | z (Å) |
| --- | --- | --- | --- |
| F1 | -0.453 | 5.037 | 3.122 |
| C2 | -0.599 | 3.978 | 2.196 |
| C3 | 0.598 | 3.026 | 2.462 |
| C4 | 0.482 | 1.858 | 1.595 |
| C5 | 0.347 | 0.907 | 0.861 |
| C6 | 0.206 | -0.224 | -0.002 |
| C7 | 1.247 | -0.589 | -0.863 |
| C8 | 1.112 | -1.688 | -1.698 |
| C9 | -0.064 | -2.430 | -1.679 |
| C10 | -0.227 | -3.589 | -2.616 |
| F11 | 0.940 | -4.184 | -2.884 |
| F12 | -0.743 | -3.202 | -3.793 |
| F13 | -1.048 | -4.521 | -2.121 |
| C14 | -1.106 | -2.077 | -0.830 |
| C15 | -0.971 | -0.979 | 0.007 |
| H16 | -1.523 | 3.441 | 2.532 |
| H17 | -0.650 | 4.317 | 1.256 |
| H18 | 1.513 | 3.572 | 2.236 |
| H19 | 0.649 | 2.714 | 3.506 |
| H20 | 2.156 | -0.008 | -0.870 |
| H21 | 1.918 | -1.971 | -2.358 |
| H22 | -2.014 | -2.662 | -0.816 |
| H23 | -1.774 | -0.700 | 0.674 |

Relaxed:
| atom | x (Å) | y (Å) | z (Å) |
| --- | --- | --- | --- |
| F1 | -0.453 | 5.037 | 3.122 |
| C2 | -0.594 | 3.949 | 2.278 |
| C3 | 0.598 | 3.026 | 2.462 |
| C4 | 0.482 | 1.858 | 1.595 |
| C5 | 0.347 | 0.907 | 0.861 |
| C6 | 0.206 | -0.224 | -0.002 |
| C7 | 1.247 | -0.589 | -0.863 |
| C8 | 1.112 | -1.688 | -1.698 |
| C9 | -0.064 | -2.430 | -1.679 |
| C10 | -0.227 | -3.589 | -2.616 |
| F11 | 0.940 | -4.184 | -2.884 |
| F12 | -0.743 | -3.202 | -3.793 |
| F13 | -1.048 | -4.521 | -2.121 |
| C14 | -1.106 | -2.077 | -0.830 |
| C15 | -0.971 | -0.979 | 0.007 |
| H16 | -1.523 | 3.441 | 2.532 |
| H17 | -0.650 | 4.317 | 1.256 |
| H18 | 1.513 | 3.572 | 2.236 |
| H19 | 0.649 | 2.714 | 3.506 |
| H20 | 2.156 | -0.008 | -0.870 |
| H21 | 1.918 | -1.971 | -2.358 |
| H22 | -2.014 | -2.662 | -0.816 |
| H23 | -1.774 | -0.700 | 0.674 |

CO[C@@](C)(O)CN(C)C

48.5 kJ/mol higher:
| atom | x (Å) | y (Å) | z (Å) |
| --- | --- | --- | --- |
| C1 | 0.131 | -2.673 | 1.044 |
| O2 | -0.441 | -1.378 | 0.591 |
| C3 | 0.435 | -0.287 | 0.826 |
| C4 | 0.569 | -0.086 | 2.356 |
| O5 | 1.698 | -0.459 | 0.277 |
| C6 | -0.237 | 0.904 | 0.190 |
| N7 | -0.106 | 0.853 | -1.306 |
| C8 | -1.119 | 0.115 | -1.916 |
| C9 | 0.005 | 2.185 | -1.775 |
| H10 | -0.504 | -3.452 | 0.566 |
| H11 | -0.006 | -2.770 | 2.118 |
| H12 | 1.159 | -2.805 | 0.744 |
| H13 | 1.153 | 0.817 | 2.527 |
| H14 | -0.397 | -0.020 | 2.828 |
| H15 | 1.175 | -0.905 | 2.784 |
| H16 | 1.572 | -0.246 | -0.624 |
| H17 | -1.317 | 0.921 | 0.458 |
| H18 | 0.168 | 1.785 | 0.589 |
| H19 | -0.867 | 0.015 | -3.036 |
| H20 | -1.196 | -0.895 | -1.544 |
| H21 | -2.100 | 0.602 | -1.824 |
| H22 | 0.801 | 2.740 | -1.353 |
| H23 | -0.908 | 2.767 | -1.628 |
| H24 | 0.214 | 2.152 | -2.883 |

Relaxed:
| atom | x (Å) | y (Å) | z (Å) |
| --- | --- | --- | --- |
| C1 | 0.102 | -2.666 | 1.042 |
| O2 | -0.408 | -1.426 | 0.584 |
| C3 | 0.421 | -0.304 | 0.855 |
| C4 | 0.592 | -0.086 | 2.344 |
| O5 | 1.689 | -0.465 | 0.291 |
| C6 | -0.270 | 0.887 | 0.185 |
| N7 | -0.070 | 0.863 | -1.260 |
| C8 | -1.118 | 0.121 | -1.952 |
| C9 | 0.027 | 2.208 | -1.804 |
| H10 | -0.491 | -3.439 | 0.565 |
| H11 | 0.004 | -2.766 | 2.125 |
| H12 | 1.148 | -2.785 | 0.761 |
| H13 | 1.157 | 0.827 | 2.519 |
| H14 | -0.382 | -0.009 | 2.825 |
| H15 | 1.144 | -0.911 | 2.786 |
| H16 | 1.567 | -0.210 | -0.638 |
| H17 | -1.333 | 0.900 | 0.459 |
| H18 | 0.197 | 1.789 | 0.578 |
| H19 | -0.872 | 0.058 | -3.011 |
| H20 | -1.189 | -0.879 | -1.539 |
| H21 | -2.095 | 0.617 | -1.851 |
| H22 | 0.855 | 2.738 | -1.337 |
| H23 | -0.893 | 2.788 | -1.651 |
| H24 | 0.217 | 2.151 | -2.875 |